Reaction enthalpies from bond strengths (computed, gas phase, 298.15 K, bond dissociation enthalpies in kcal/mol, from a machine-learned potential, ±0.4 kcal/mol):

O=C(O)CB[SiH3] + ammonia (N) → NC(=O)CB[SiH3] + water (O); broken C-O in O=C(O)CB[SiH3] 109.4, N-H in ammonia (N) 107.2; formed C-N in NC(=O)CB[SiH3] 99.0, O-H in water (O) 118.6; ΔH 216.6 - 217.6 = -1.0 kcal/mol